Reaction enthalpies from bond strengths, computed (gas phase, 298.15 K, bond dissociation enthalpies in kJ/mol, ±2 kJ/mol):

C=CCC=CC=NCC(C)=O + hydrogen bromide (Br) → bromomethane (CBr) + C=CCC=CC=NCC=O; broken C-C in C=CCC=CC=NCC(C)=O 359, Br-H in hydrogen bromide (Br) 365; formed C-Br in bromomethane (CBr) 294, C-H in C=CCC=CC=NCC=O 377; ΔH 724 - 671 = 53 kJ/mol